Distorted molecules: computed positions (Å) and forces (eV/Å, ±0.009); atoms in the order of the SMILES, hydrogens last

**CC(=O)CCO[P@@](=O)(O)OP(=O)(O)O**

Energy above the relaxed shape: 5.34 eV

C1: at (-0.48, -2.16, 2.69); force (-0.38, 2.32, 2.75)
C2: at (0.06, -1.56, 1.36); force (5.28, 2.23, 16.51)
O3: at (-0.47, -1.66, 0.43); force (-8.07, -2.42, -15.06)
C4: at (1.16, -0.64, 1.57); force (3.76, -1.12, 4.75)
C5: at (1.48, 0.16, 0.41); force (2.93, 2.05, 0.66)
O6: at (0.49, 1.19, 0.29); force (2.94, -7.83, 13.59)
P7: at (0.27, 1.79, -0.88); force (-5.58, 12.92, -16.10)
O8: at (-0.83, 2.88, -0.91); force (2.27, -3.19, 0.36)
O9: at (1.65, 2.44, -1.33); force (0.46, -2.37, 2.89)
O10: at (0.11, 0.77, -2.09); force (-1.32, -1.41, 0.53)
P11: at (-1.38, 0.15, -2.54); force (-1.42, 4.68, -1.93)
O12: at (-1.28, -0.66, -3.72); force (0.49, -1.51, 0.38)
O13: at (-2.16, 1.52, -3.04); force (1.02, -0.10, 3.98)
O14: at (-2.11, -0.27, -1.19); force (1.89, -1.01, -0.74)
H15: at (0.28, -2.60, 3.36); force (-0.20, 0.04, -0.52)
H16: at (-1.09, -1.35, 3.55); force (2.00, -1.80, -3.02)
H17: at (-1.24, -2.83, 2.45); force (-1.08, -1.40, -0.29)
H18: at (1.08, -0.05, 2.66); force (-0.02, -1.28, -3.17)
H19: at (2.08, -1.38, 1.81); force (-1.65, 1.67, -0.60)
H20: at (2.50, 0.64, 0.46); force (-1.19, 0.02, 0.52)
H21: at (1.61, -0.37, -0.48); force (-0.74, -1.13, -1.41)
H22: at (1.66, 3.04, -2.01); force (-0.37, 1.75, -2.09)
H23: at (-2.12, 2.21, -2.23); force (0.11, -1.75, -2.27)
H24: at (-1.50, -1.00, -0.86); force (-1.14, 0.62, 0.31)

**C=C[C@@H](OC)OC#N**

Energy above the relaxed shape: 0.27 eV

C1: at (1.11, -1.53, 1.27); force (-0.12, 0.16, -0.02)
C2: at (0.68, -1.44, 0.01); force (-0.91, -0.05, -0.62)
C3: at (-0.34, -0.43, -0.50); force (5.11, 2.26, 3.39)
O4: at (-0.63, 0.45, 0.55); force (-0.48, -0.80, -1.05)
C5: at (-1.68, 1.34, 0.21); force (-0.06, 0.11, 0.11)
O6: at (0.35, 0.36, -1.58); force (-0.49, -0.25, -0.35)
C7: at (1.42, 0.99, -1.25); force (-0.29, -0.27, 0.22)
N8: at (2.39, 1.59, -1.01); force (0.01, 0.02, -0.02)
H9: at (1.81, -2.30, 1.55); force (0.07, 0.05, -0.05)
H10: at (0.77, -0.84, 2.02); force (-0.04, -0.03, 0.02)
H11: at (1.03, -2.12, -0.76); force (0.08, -0.06, 0.04)
H12: at (-1.14, -0.82, -0.97); force (-2.84, -1.21, -1.68)
H13: at (-2.56, 0.79, -0.13); force (-0.02, 0.04, 0.02)
H14: at (-1.36, 2.03, -0.57); force (0.00, 0.01, -0.01)
H15: at (-1.91, 1.90, 1.11); force (-0.03, 0.02, 0.00)

**C/N=C(/N)CC(=O)OC**

Energy above the relaxed shape: 3.01 eV

C1: at (1.05, -1.97, 1.52); force (5.52, 1.41, 4.03)
N2: at (0.71, -0.71, 2.12); force (-1.17, 3.70, -1.77)
C3: at (0.56, 0.35, 1.31); force (1.49, -1.49, 2.08)
N4: at (0.21, 1.61, 1.86); force (-0.06, -1.13, 0.94)
C5: at (1.01, 0.46, -0.18); force (-3.82, 2.86, 2.77)
C6: at (-0.43, 0.69, -0.94); force (8.91, 0.53, 4.27)
O7: at (-0.97, 1.69, -0.91); force (-4.29, 5.25, 0.31)
O8: at (-0.48, -0.27, -1.68); force (-4.70, -4.40, -6.27)
C9: at (-1.72, -0.02, -2.57); force (-1.50, -0.30, 0.09)
H10: at (0.64, -2.04, 0.63); force (-2.98, -1.52, -4.22)
H11: at (0.88, -2.67, 2.37); force (0.18, -0.25, -1.56)
H12: at (2.23, -1.94, 1.15); force (-2.37, -0.46, 1.41)
H13: at (-0.15, 1.59, 2.84); force (0.48, -0.18, -1.62)
H14: at (-0.28, 2.22, 1.23); force (-0.05, -0.04, 0.04)
H15: at (1.26, -0.45, -0.55); force (1.88, -2.13, -0.82)
H16: at (1.66, 1.36, -0.22); force (-0.45, -1.06, -0.53)
H17: at (-2.60, 0.14, -1.90); force (0.89, 0.14, -0.05)
H18: at (-1.66, 0.93, -3.18); force (0.58, -1.57, 0.72)
H19: at (-2.07, -0.93, -3.12); force (1.46, 0.64, 0.16)